# Reaction enthalpies from bond strengths, computed (gas phase, 298.15 K, bond dissociation enthalpies in kJ/mol, ±2 kJ/mol)

OOCC=CC(F)F + methane (C) -> methyl hydroperoxide (COO) + CC=CC(F)F
Broken: O-C in OOCC=CC(F)F 228.1, C-H in methane (C) 438.0
Formed: O-C in methyl hydroperoxide (COO) 284.6, C-H in CC=CC(F)F 369.2
ΔH = 666.1 - 653.8 = 12.3 kJ/mol